Bond lengths and angles (computed, gas phase, atoms numbered as in the SMILES, hydrogens last)

N#CC[C@@H]1N[C@H]1N:

bond   length (Å)
N1#C2  1.156
C2-C3  1.464
C3-C4  1.508
C4-N5  1.468
N5-C6  1.468
C6-N7  1.431
C6-C4  1.472

angle     value (degrees)
N1-C2-C3  178.3
C2-C3-C4  111.3
C3-C4-N5  114.6
C3-C4-C6  121.0
N5-C4-C6  59.9
C4-N5-C6  60.2
N5-C6-N7  116.8
N5-C6-C4  59.9
N7-C6-C4  116.7

N#CC[C@@H]1N[C@@H]1c1ccc(Cl)cc1:

bond      length (Å)
N1#C2     1.156
C2-C3     1.464
C3-C4     1.509
C4-N5     1.463
N5-C6     1.469
C6-C7     1.489
C7:C8     1.392
C8:C9     1.391
C9:C10    1.387
C10-Cl11  1.732
C10:C12   1.389
C12:C13   1.388
C6-C4     1.485
C13:C7    1.395

angle      value (degrees)
N1-C2-C3   177.9
C2-C3-C4   110.6
C3-C4-N5   115.3
C3-C4-C6   120.5
N5-C4-C6   59.8
C4-N5-C6   60.8
N5-C6-C7   117.1
N5-C6-C4   59.4
C7-C6-C4   121.5
C6-C7-C8   121.3
C6-C7-C13  119.4
C8-C7-C13  119.2
C7-C8-C9   120.6
C8-C9-C10  119.2

N#CC[C@@H]1N[C@@H]1c1ccc(N)cc1:

bond     length (Å)
N1#C2    1.156
C2-C3    1.464
C3-C4    1.508
C4-N5    1.464
N5-C6    1.471
C6-C7    1.488
C7:C8    1.395
C8:C9    1.386
C9:C10   1.397
C10-N11  1.397
C10:C12  1.395
C12:C13  1.389
C6-C4    1.485
C13:C7   1.392

angle      value (degrees)
N1-C2-C3   178.3
C2-C3-C4   110.8
C3-C4-N5   115.0
C3-C4-C6   120.5
N5-C4-C6   59.8
C4-N5-C6   60.8
N5-C6-C7   117.2
N5-C6-C4   59.4
C7-C6-C4   121.8
C6-C7-C8   119.8
C6-C7-C13  121.7
C8-C7-C13  118.5
C7-C8-C9   121.0
C8-C9-C10  120.4